Computed tautomers (isolated molecules, 298.15 K, ±2 kJ/mol)

{"tautomer_a": "CC(=O)c1ncc(CN)cn1", "tautomer_b": "C=C(O)c1ncc(CN)cn1", "delta_h_a_to_b_kj_per_mol": 15, "delta_g_a_to_b_kj_per_mol": 19}
{"tautomer_a": "CC(=O)NCC#COC(C)=O", "tautomer_b": "C=C(O)NCC#COC(=C)O", "delta_h_a_to_b_kj_per_mol": 198, "delta_g_a_to_b_kj_per_mol": 209}
{"tautomer_a": "CC(=O)NCC#COC(C)=O", "tautomer_b": "CC(=O)OC#CCN=C(C)O", "delta_h_a_to_b_kj_per_mol": 50, "delta_g_a_to_b_kj_per_mol": 55}
{"tautomer_a": "CC(=O)NCC#COC(C)=O", "tautomer_b": "C=C(O)OC#CCN=C(C)O", "delta_h_a_to_b_kj_per_mol": 156, "delta_g_a_to_b_kj_per_mol": 160}
{"tautomer_a": "CC(=O)NCC#COC(C)=O", "tautomer_b": "C=C(O)OC#CCNC(C)=O", "delta_h_a_to_b_kj_per_mol": 95, "delta_g_a_to_b_kj_per_mol": 103}